Computed isomers (gas phase, 298.15 K)

**C8H18N2O2S (±0.6 kcal/mol)**

{"isomer": "CO[C@@H]1CC[C@H](CCO)S[C@H]1NN", "enthalpy_above_the_lowest_of_these_kcal_per_mol": 6.9}
{"isomer": "CO[C@@]1(N(C)C)CNCS[C@@]1(C)O", "enthalpy_above_the_lowest_of_these_kcal_per_mol": 0.0}
{"isomer": "N[C@@H]1C[C@@H](NOCCO)CCCS1", "enthalpy_above_the_lowest_of_these_kcal_per_mol": 19.0}

**C14H18 (±0.2 kcal/mol)**

{"isomer": "C=C[C@H]1CC[C@H](c2ccccc2)CC1", "enthalpy_above_the_lowest_of_these_kcal_per_mol": 0.0}
{"isomer": "C=C[C@H]1CC[C@@H](c2ccccc2)CC1", "enthalpy_above_the_lowest_of_these_kcal_per_mol": 1.6}